Electron affinities of radicals (computed, isolated molecules, 298.15 K, from a machine-learned potential, ±0.5 kcal/mol):

radical: anion, electron affinity (kcal/mol)
[CH2]C(=O)OC(C)C(F)(F)F: [CH2-]C(=O)OC(C)C(F)(F)F, 50.3